# Geometry, computed (isolated molecules, Å, at the energy minimum)

11
C4H3NO2S
H -0.6701 1.3000 1.2737
O -1.9061 -0.9507 1.8491
N -1.2671 -1.4246 0.9219
C 1.2555 0.3905 -1.3054
C 0.7904 1.3181 -0.4105
H 1.1170 2.3453 -0.3936
C -0.1623 0.7729 0.4832
C -0.3710 -0.5500 0.2173
H 1.9817 0.5373 -2.0870
O -1.3225 -2.5873 0.5388
S 0.5546 -1.1517 -1.0876
SMILES: 2-nitrothiophene, O=[N+]([O-])c1cccs1

23
C10H9BO2S
H 1.0110 -1.3629 -1.7430
H 3.6479 4.1897 -1.9694
H -3.7596 -0.9081 2.1602
C -1.9655 -0.4770 1.0747
H -3.4331 -3.3619 2.0822
C 1.8166 0.6887 -1.6127
C 0.9977 -0.4040 -1.2477
H -2.1254 0.5930 1.0960
C 0.1458 -0.1142 -0.2072
O 2.0703 4.2673 -0.1888
H 0.2214 -2.7945 -0.0719
B 2.3183 3.1872 -0.9891
C -0.6602 -2.3812 0.3978
H -1.4379 -4.2962 0.9509
C -1.5916 -3.2269 0.9840
H 1.4092 4.1169 0.4868
H 2.5446 0.6628 -2.4095
S 0.3746 1.5097 0.3096
O 3.2559 3.3140 -1.9667
C -2.7109 -2.7026 1.6228
C -0.8378 -0.9940 0.4305
C -2.8918 -1.3247 1.6687
C 1.6004 1.8188 -0.8580
SMILES: OB(O)c1ccc(-c2ccccc2)s1

26
C11H11BO2S
S 0.4493 -2.1833 -1.3759
H 0.3874 0.6908 -2.3338
C -0.6227 1.7459 -0.7746
C -2.1092 3.1279 0.5416
H 1.3936 2.4570 -0.9312
H -1.2786 0.2029 -2.0967
C 0.7110 -1.9282 1.1361
C -1.0720 4.0195 0.7926
C -1.8834 1.9981 -0.2372
C -0.3678 0.4945 -1.5701
B 1.3207 -4.3439 0.3183
H -1.2447 4.8963 1.4001
H 0.9989 4.4678 0.4462
C 0.4100 2.6466 -0.5206
O 1.5580 -4.7932 1.5808
C 0.2775 -0.6647 0.6578
H -3.0924 3.3109 0.9520
H 0.1096 0.2000 1.2819
H -2.6910 1.3026 -0.4273
C 0.0893 -0.6450 -0.6988
C 0.1888 3.7775 0.2576
H 1.8497 -5.7070 1.5805
C 0.8569 -2.8743 0.1516
H 0.9146 -2.1468 2.1737
O 1.5086 -5.2137 -0.7205
H 1.3380 -4.8381 -1.5843
SMILES: OB(O)c1ccc(Cc2ccccc2)s1

14
C4H5BO2S2
B -0.1434 -1.7400 1.0639
H -0.8986 0.9951 1.6688
H 0.1053 2.0887 -3.5281
H -0.8021 -2.5722 2.6787
O -0.7425 -1.7000 2.2834
S 0.7790 -0.2692 -1.2326
O 0.2731 -2.9493 0.5852
H 0.6823 -2.9183 -0.2796
C 0.5140 1.4241 -1.3274
C -0.3993 0.8490 0.7229
C -0.1194 1.8842 -0.1998
H -0.3693 2.9245 -0.0606
C 0.0207 -0.3942 0.3046
S 1.1003 2.3775 -2.6795
SMILES: OB(O)c1ccc(S)s1

26
C12H11ClOS
C 1.7502 0.4831 3.1218
C -0.5521 0.1241 -1.6983
H 1.4145 1.1708 3.8985
H -2.5324 1.2348 -4.2372
H 0.8361 -1.5074 -1.8823
O 0.5068 -1.3353 4.1689
H 2.1457 -1.6282 2.9338
C -1.0889 0.9307 0.6646
H -2.1098 1.2184 0.4626
H 2.7637 0.7705 2.8354
H 2.4463 -0.9742 4.5486
H -2.0040 1.7000 -1.8695
C -1.1273 -0.3759 -4.3801
C 0.1074 -0.8929 -2.3940
Cl -1.4865 -0.6872 -6.0437
C 1.7752 -0.9324 3.6932
S 1.2796 0.0231 0.3945
C 0.8212 0.5914 1.9551
C -1.7983 0.6410 -3.7131
C -0.4709 1.0420 1.9395
H -0.1183 -1.2389 3.4447
C -1.5030 0.8897 -2.3805
H -0.9575 1.4427 2.8169
C -0.1713 -1.1443 -3.7306
C -0.2649 0.3879 -0.2864
H 0.3385 -1.9335 -4.2625
SMILES: OCCc1ccc(-c2ccc(Cl)cc2)s1

26
C12H12OS
H -1.9347 0.3075 2.2765
H -3.7247 -3.0027 -0.9213
H 2.2546 2.8930 -0.3238
C 3.2192 0.7637 -1.3740
H 3.8980 2.4373 -2.5493
O 2.9686 3.1471 -0.9157
H 3.3302 0.0605 -2.2015
C -2.0407 -1.8009 -0.3708
C 3.0388 2.1719 -1.9365
C -4.1212 -1.8499 0.8455
C -3.6065 -0.9242 1.7477
H -4.2139 -0.5741 2.5704
C 0.6906 0.1123 1.3599
C 2.0745 0.3679 -0.4966
C 1.9542 0.5252 0.8580
H -1.4279 -2.1595 -1.1876
C -2.3176 -0.4337 1.5887
C -1.5145 -0.8709 0.5302
H 2.1452 2.2038 -2.5678
S 0.6228 -0.2800 -1.1586
H 2.7566 0.9068 1.4728
C -3.3344 -2.2831 -0.2158
H 0.4225 0.1297 2.4054
H -5.1269 -2.2259 0.9663
C -0.1498 -0.3564 0.3840
H 4.1369 0.7345 -0.7860
SMILES: OCCc1ccc(-c2ccccc2)s1